Conformers (calculated, isolated molecules, atoms numbered as in the SMILES, hydrogens last, ±0.004 eV)

CC(=O)[C@@]12[C@@H](NO)CC[C@H](F)[C@H]1CCC[C@@H]2B(O)O

conformer	shape	energy above the lowest (eV)
1	C1-C2-C4-C5 85°; C4-C5-N6-O7 -175°; C5-N6-O7-H25 120°; C15-C16-B17-O18 156°; C16-B17-O18-H39 6°; C2 on C4 axial; C16 on C4 equatorial; N6 on C5 equatorial; F11 on C10 equatorial; C13 on C12 equatorial; C2 on C4 axial; C5 on C4 equatorial; C10 on C12 equatorial; B17 on C16 axial	0.000
2	C1-C2-C4-C5 102°; C4-C5-N6-O7 59°; C5-N6-O7-H25 116°; C15-C16-B17-O18 -44°; C16-B17-O18-H39 -1°; C2 on C4 axial; C16 on C4 equatorial; N6 on C5 equatorial; F11 on C10 equatorial; C13 on C12 equatorial; C2 on C4 axial; C5 on C4 equatorial; C10 on C12 equatorial; B17 on C16 axial; hydrogen bond N6-H···O19 2.26 Å	0.132

CC(=O)[C@@]12C[C@@H](C(N)=O)NCC[C@@H]1CN[C@@H]2S

conformer	shape	energy above the lowest (eV)
1	C1-C2-C4-C5 79°; C5-C6-C7-N8 98°; C6-C7-N8-H24 -173°; N15-C16-S17-H36 -65°	0.000
2	C1-C2-C4-C5 55°; C5-C6-C7-N8 111°; C6-C7-N8-H24 -172°; N15-C16-S17-H36 61°	0.038
3	C1-C2-C4-C5 54°; C5-C6-C7-N8 112°; C6-C7-N8-H24 -171°; N15-C16-S17-H36 160°	0.079
4	C1-C2-C4-C5 56°; C5-C6-C7-N8 112°; C6-C7-N8-H24 -15°; N15-C16-S17-H36 75°	0.090
5	C1-C2-C4-C5 -70°; C5-C6-C7-N8 -62°; C6-C7-N8-H24 -175°; N15-C16-S17-H36 75°; hydrogen bond N10-H···O9 2.14 Å	0.128